# Computed reaction enthalpies from bond strengths (gas phase, 298.15 K, bond dissociation enthalpies in kJ/mol, machine-learned potential, ±1.9 kJ/mol)

NCC1CCN1 + methane (C) → CCC1CCN1 + ammonia (N): ΔH -24 kJ/mol
  broken: C-N in NCC1CCN1 361, C-H in methane (C) 438
  formed: C-C in CCC1CCN1 374, N-H in ammonia (N) 449

Cc1cc([N+](=O)[O-])no1 + hydrogen ([H][H]) → O=[NH+][O-] + Cc1ccno1: ΔH -58 kJ/mol
  broken: N-C in Cc1cc([N+](=O)[O-])no1 289, H-H in hydrogen ([H][H]) 435
  formed: N-H in O=[NH+][O-] 294, C-H in Cc1ccno1 488